## Conformers, calculated (gas phase, atoms numbered as in the SMILES, hydrogens last, from a machine-learned potential, ±0.1 kcal/mol)

### CP(C)[C@@H]1C[C@@H](C(F)F)[C@@H](NN)C[C@@]23C[C@H]2CCCC[C@@]13C(F)F

conformer: shape | energy above the lowest (kcal/mol)
1: C1-P2-C4-C5 34°; C5-C6-C7-F8 63°; C6-C10-N11-N12 -63°; C10-N11-N12-H38 -81°; C20-C21-C22-F23 180° | 0.00
2: C1-P2-C4-C5 28°; C5-C6-C7-F8 -175°; C6-C10-N11-N12 -168°; C10-N11-N12-H38 -83°; C20-C21-C22-F23 -177° | 1.09
3: C1-P2-C4-C5 35°; C5-C6-C7-F8 -23°; C6-C10-N11-N12 -69°; C10-N11-N12-H38 87°; C20-C21-C22-F23 180° | 1.29
4: C1-P2-C4-C5 34°; C5-C6-C7-F8 67°; C6-C10-N11-N12 -160°; C10-N11-N12-H38 84°; C20-C21-C22-F23 -63° | 3.70
5: C1-P2-C4-C5 -67°; C5-C6-C7-F8 -157°; C6-C10-N11-N12 88°; C10-N11-N12-H38 30°; C20-C21-C22-F23 -62° | 5.18

### CP(C)[C@@H]1C[C@@H](C(F)F)[C@@H](NN)C[C@]23C[C@@H]2CCCC[C@@]13C(F)F

1: C1-P2-C4-C5 40°; C5-C6-C7-F8 -176°; C6-C10-N11-N12 -78°; C10-N11-N12-H38 167°; C20-C21-C22-F23 61° | 0.00
2: C1-P2-C4-C5 38°; C5-C6-C7-F8 41°; C6-C10-N11-N12 -177°; C10-N11-N12-H38 -92°; C20-C21-C22-F23 -59° | 0.30
3: C1-P2-C4-C5 42°; C5-C6-C7-F8 178°; C6-C10-N11-N12 -168°; C10-N11-N12-H38 -31°; C20-C21-C22-F23 51° | 0.45
4: C1-P2-C4-C5 -72°; C5-C6-C7-F8 52°; C6-C10-N11-N12 -177°; C10-N11-N12-H38 146°; C20-C21-C22-F23 62° | 2.14
5: C1-P2-C4-C5 -57°; C5-C6-C7-F8 164°; C6-C10-N11-N12 -167°; C10-N11-N12-H38 83°; C20-C21-C22-F23 42° | 2.54

### CP(C)[C@@H]1C[C@@H](C(F)F)[C@H](NN)C[C@@]23C[C@@H]2CCCC[C@]13C(F)F

1: C1-P2-C4-C5 -70°; C5-C6-C7-F8 -58°; C6-C10-N11-N12 -67°; C10-N11-N12-H38 -30°; C20-C21-C22-F23 -161° | 0.00
2: C1-P2-C4-C5 -74°; C5-C6-C7-F8 61°; C6-C10-N11-N12 -67°; C10-N11-N12-H38 -92°; C20-C21-C22-F23 -159° | 0.73
3: C1-P2-C4-C5 -174°; C5-C6-C7-F8 -166°; C6-C10-N11-N12 -54°; C10-N11-N12-H38 -147°; C20-C21-C22-F23 -157° | 1.40
4: C1-P2-C4-C5 -67°; C5-C6-C7-F8 -58°; C6-C10-N11-N12 -66°; C10-N11-N12-H38 -31°; C20-C21-C22-F23 81° | 2.94
5: C1-P2-C4-C5 -136°; C5-C6-C7-F8 65°; C6-C10-N11-N12 -52°; C10-N11-N12-H38 26°; C20-C21-C22-F23 -48° | 4.04

### CP(C)[C@@H]1C[C@@H](C(F)F)C[C@H]2COCC[C@@H]21

1: C1-P2-C4-C5 -46°; C5-C6-C7-F8 -179°; P2 on C4 axial; C7 on C6 equatorial; C12 on C11 equatorial; C15 on C16 equatorial; C10 on C11 equatorial; C4 on C16 equatorial | 0.00
2: C1-P2-C4-C5 32°; C5-C6-C7-F8 -177°; P2 on C4 axial; C7 on C6 equatorial; C12 on C11 equatorial; C15 on C16 equatorial; C10 on C11 equatorial; C4 on C16 equatorial | 2.57
3: C1-P2-C4-C5 102°; C5-C6-C7-F8 -61°; P2 on C4 axial; C7 on C6 equatorial; C12 on C11 equatorial; C15 on C16 equatorial; C10 on C11 equatorial; C4 on C16 equatorial | 4.22
4: C1-P2-C4-C5 -42°; C5-C6-C7-F8 -179° | 6.53
5: C1-P2-C4-C5 38°; C5-C6-C7-F8 56° | 7.21

### CP(C)[C@@H]1C[C@H](C(F)F)C[C@@H]2COCC[C@@H]21

1: C1-P2-C4-C5 -71°; C5-C6-C7-F8 59°; P2 on C4 equatorial; C7 on C6 equatorial; C12 on C11 equatorial; C15 on C16 axial; C10 on C11 axial; C4 on C16 equatorial | 0.00
2: C1-P2-C4-C5 31°; C5-C6-C7-F8 177°; P2 on C4 equatorial; C7 on C6 equatorial; C12 on C11 equatorial; C15 on C16 axial; C10 on C11 axial; C4 on C16 equatorial | 0.79
3: C1-P2-C4-C5 162°; C5-C6-C7-F8 177°; P2 on C4 equatorial; C7 on C6 equatorial; C12 on C11 equatorial; C15 on C16 axial; C10 on C11 axial; C4 on C16 equatorial | 3.50
4: C1-P2-C4-C5 -71°; C5-C6-C7-F8 177° | 5.96
5: C1-P2-C4-C5 33°; C5-C6-C7-F8 58° | 7.21

### CP(C)[C@@H]1C[C@H](C(F)F)C[C@@H]2COCC[C@H]21

1: C1-P2-C4-C5 -46°; C5-C6-C7-F8 177°; P2 on C4 equatorial; C7 on C6 equatorial; C12 on C11 equatorial; C15 on C16 equatorial; C10 on C11 equatorial; C4 on C16 equatorial | 0.00
2: C1-P2-C4-C5 47°; C5-C6-C7-F8 60°; P2 on C4 equatorial; C7 on C6 equatorial; C12 on C11 equatorial; C15 on C16 equatorial; C10 on C11 equatorial; C4 on C16 equatorial | 0.27
3: C1-P2-C4-C5 -160°; C5-C6-C7-F8 59°; P2 on C4 equatorial; C7 on C6 equatorial; C12 on C11 equatorial; C15 on C16 equatorial; C10 on C11 equatorial; C4 on C16 equatorial | 2.75
4: C1-P2-C4-C5 -45°; C5-C6-C7-F8 60° | 5.58
5: C1-P2-C4-C5 -51°; C5-C6-C7-F8 178° | 5.99